Isomers (calculated, gas phase, 298.15 K)

**C11H15N3 (±0.2 kcal/mol)**

isomer: relative enthalpy (kcal/mol)
- CN(C)/N=C/C=C/c1ccc(N)cc1: 0.0
- CN(C)/N=C/C=C\c1ccc(N)cc1: 2.5
- CN(C)/N=C\C=C\c1ccc(N)cc1: 3.6
- CN(C)/N=C\C=C/c1ccc(N)cc1: 5.8

**C9H12FNO (±0.5 kcal/mol)**

- C[C@](N)(O)Cc1ccc(F)cc1: 0.0
- N[C@](O)(CCF)c1ccccc1: 4.4
- Nc1ccc(C[C@H](F)CO)cc1: 5.4
- CN[C@H](CO)c1ccc(F)cc1: 17.9
- COC[C@H](N)c1ccc(F)cc1: 21.0
- CN(C)c1cccc(OCF)c1: 24.6
- CC(=O)N/C=C/C=C/C=C/CF: 28.8
- C#C[C@]1(C)[C@@H](F)C[C@]1(C)/C=N/O: 96.9